## Proton affinities (computed, isolated molecules, 298.15 K, ±2 kJ/mol)

### CN(C)CC(=O)CN(C)C

ion formed,atom,proton affinity (kJ/mol)
CN(C)CC(=O)C[NH+](C)C,N,980

### CN(C)CC(=O)CN[N+](=O)[O-]

ion formed,atom,proton affinity (kJ/mol)
C[NH+](C)CC(=O)CN[N+](=O)[O-],N,948